**Bond lengths and angles, computed (isolated molecules, atoms numbered as in the SMILES, hydrogens last)**

Cc1ccc([C@@H](O)[C@@H](O)CN)cc1:

bond: length (Å)
- C1-C2: 1.503
- C2:C3: 1.391
- C3:C4: 1.393
- C4:C5: 1.389
- C5-C6: 1.511
- C6-O7: 1.416
- C6-C8: 1.537
- C8-O9: 1.420
- C8-C10: 1.523
- C10-N11: 1.470
- C5:C12: 1.396
- C12:C13: 1.387
- C13:C2: 1.396
- C1-H14: 1.088
- C1-H15: 1.090
- C1-H16: 1.089
- C3-H17: 1.083
- C4-H18: 1.081
- C6-H19: 1.092
- O7-H20: 0.974
- C8-H21: 1.092
- O9-H22: 0.964
- C10-H23: 1.093
- C10-H24: 1.090
- N11-H25: 1.012
- N11-H26: 1.010
- C12-H27: 1.083
- C13-H28: 1.083

angle: value (degrees)
- C1-C2-C3: 121.4
- C1-C2-C13: 120.6
- C3-C2-C13: 118.0
- C2-C3-C4: 121.3
- C3-C4-C5: 120.5
- C4-C5-C6: 122.0
- C4-C5-C12: 118.5
- C6-C5-C12: 119.5
- C5-C6-O7: 113.8
- C5-C6-C8: 111.6
- O7-C6-C8: 109.4
- C6-C8-O9: 109.1
- C6-C8-C10: 113.5
- O9-C8-C10: 110.0

Cc1ccc([C@@H](O)[C@H](O)CN)cc1:

bond: length (Å)
- C1-C2: 1.503
- C2:C3: 1.396
- C3:C4: 1.389
- C4:C5: 1.394
- C5-C6: 1.502
- C6-O7: 1.416
- C6-C8: 1.523
- C8-O9: 1.417
- C8-C10: 1.519
- C10-N11: 1.466
- C5:C12: 1.391
- C12:C13: 1.391
- C13:C2: 1.393
- C1-H14: 1.089
- C1-H15: 1.091
- C1-H16: 1.088
- C3-H17: 1.083
- C4-H18: 1.081
- C6-H19: 1.097
- O7-H20: 0.963
- C8-H21: 1.099
- O9-H22: 0.967
- C10-H23: 1.091
- C10-H24: 1.092
- N11-H25: 1.010
- N11-H26: 1.012
- C12-H27: 1.083
- C13-H28: 1.083

angle: value (degrees)
- C1-C2-C3: 120.8
- C1-C2-C13: 121.0
- C3-C2-C13: 118.1
- C2-C3-C4: 121.2
- C3-C4-C5: 120.4
- C4-C5-C6: 120.4
- C4-C5-C12: 118.7
- C6-C5-C12: 120.8
- C5-C6-O7: 109.0
- C5-C6-C8: 111.7
- O7-C6-C8: 109.1
- C6-C8-O9: 106.4
- C6-C8-C10: 113.7
- O9-C8-C10: 109.6

Cc1ccc([C@@H](O)[C@@H](O)C[N+](=O)[O-])cc1:

bond: length (Å)
- C1-C2: 1.502
- C2:C3: 1.393
- C3:C4: 1.391
- C4:C5: 1.391
- C5-C6: 1.505
- C6-O7: 1.413
- C6-C8: 1.532
- C8-O9: 1.412
- C8-C10: 1.520
- C10-N11: 1.495
- N11=O12: 1.215
- N11-O13: 1.230
- C5:C14: 1.394
- C14:C15: 1.389
- C15:C2: 1.395
- C1-H16: 1.088
- C1-H17: 1.088
- C1-H18: 1.091
- C3-H19: 1.083
- C4-H20: 1.080
- C6-H21: 1.095
- O7-H22: 0.963
- C8-H23: 1.095
- O9-H24: 0.964
- C10-H25: 1.088
- C10-H26: 1.085
- C14-H27: 1.083
- C15-H28: 1.082

angle: value (degrees)
- C1-C2-C3: 121.0
- C1-C2-C15: 120.9
- C3-C2-C15: 118.1
- C2-C3-C4: 121.3
- C3-C4-C5: 120.2
- C4-C5-C6: 121.5
- C4-C5-C14: 118.8
- C6-C5-C14: 119.6
- C5-C6-O7: 109.8
- C5-C6-C8: 112.4
- O7-C6-C8: 109.3
- C6-C8-O9: 105.1
- C6-C8-C10: 110.6
- O9-C8-C10: 112.2

Cc1ccc([C@@H](O)[C@H](O)C[N+](=O)[O-])cc1:

bond: length (Å)
- C1-C2: 1.502
- C2:C3: 1.392
- C3:C4: 1.392
- C4:C5: 1.390
- C5-C6: 1.503
- C6-O7: 1.412
- C6-C8: 1.530
- C8-O9: 1.416
- C8-C10: 1.512
- C10-N11: 1.500
- N11=O12: 1.216
- N11-O13: 1.226
- C5:C14: 1.395
- C14:C15: 1.388
- C15:C2: 1.397
- C1-H16: 1.089
- C1-H17: 1.090
- C1-H18: 1.088
- C3-H19: 1.082
- C4-H20: 1.083
- C6-H21: 1.097
- O7-H22: 0.963
- C8-H23: 1.093
- O9-H24: 0.962
- C10-H25: 1.088
- C10-H26: 1.087
- C14-H27: 1.081
- C15-H28: 1.083

angle: value (degrees)
- C1-C2-C3: 121.2
- C1-C2-C15: 120.6
- C3-C2-C15: 118.2
- C2-C3-C4: 120.8
- C3-C4-C5: 120.6
- C4-C5-C6: 120.8
- C4-C5-C14: 118.8
- C6-C5-C14: 120.3
- C5-C6-O7: 109.2
- C5-C6-C8: 111.8
- O7-C6-C8: 108.5
- C6-C8-O9: 105.7
- C6-C8-C10: 111.2
- O9-C8-C10: 111.4

Cc1ccc([C@@H](O)[C@@H](O)Cc2ccncc2)cc1:

bond: length (Å)
- C1-C2: 1.502
- C2:C3: 1.392
- C3:C4: 1.392
- C4:C5: 1.392
- C5-C6: 1.506
- C6-O7: 1.431
- C6-C8: 1.532
- C8-O9: 1.414
- C8-C10: 1.520
- C10-C11: 1.502
- C11:C12: 1.394
- C12:C13: 1.388
- C13:N14: 1.336
- N14:C15: 1.335
- C15:C16: 1.390
- C5:C17: 1.398
- C17:C18: 1.387
- C18:C2: 1.397
- C16:C11: 1.391
- C1-H19: 1.088
- C1-H20: 1.089
- C1-H21: 1.090
- C3-H22: 1.082
- C4-H23: 1.083
- C6-H24: 1.095
- O7-H25: 0.959
- C8-H26: 1.097
- O9-H27: 0.963
- C10-H28: 1.091
- C10-H29: 1.090
- C12-H30: 1.082
- C13-H31: 1.082
- C15-H32: 1.083
- C16-H33: 1.081
- C17-H34: 1.080
- C18-H35: 1.083

angle: value (degrees)
- C1-C2-C3: 121.2
- C1-C2-C18: 120.6
- C3-C2-C18: 118.1
- C2-C3-C4: 120.8
- C3-C4-C5: 121.0
- C4-C5-C6: 119.4
- C4-C5-C17: 118.4
- C6-C5-C17: 122.2
- C5-C6-O7: 112.0
- C5-C6-C8: 115.8
- O7-C6-C8: 103.9
- C6-C8-O9: 111.1
- C6-C8-C10: 113.9
- O9-C8-C10: 106.9